Calculated heats of reaction (isolated molecules, 298.15 K, machine-learned potential, ±0.9 kcal/mol)

reaction	type	heat of reaction (kcal/mol)
NCCC=Cc1cccc(-c2ccccc2)c1 + water (O) → NCCC(O)Cc1cccc(-c2ccccc2)c1	addition of water to the C=C bond	-8.8
N#Cc1ccc(COC(=O)OCCF)cc1 + chlorine (ClCl) → N#Cc1ccc(COC(=O)OCC(F)Cl)cc1 + hydrogen chloride (Cl)	chlorination of a saturated carbon	-30.2
ONc1cnoc1 + chlorine (ClCl) → ONc1conc1Cl + hydrogen chloride (Cl)	chlorination of the aromatic ring	-27.2
C#Cc1ccc(-c2ccc([N+](=O)[O-])cc2)o1 + chlorine (ClCl) → C#Cc1ccc(-c2ccc([N+](=O)[O-])cc2Cl)o1 + hydrogen chloride (Cl)	chlorination of the aromatic ring	-26.0
NCC1CC(C2CC2)CCC1=O + chlorine (ClCl) → NCC1CC(C2CC2)CC(Cl)C1=O + hydrogen chloride (Cl)	chlorination of a saturated carbon	-28.6